## Calculated isomers of C12H15F2N3O4S2 (gas phase, 298.15 K, ±0.014 eV)

{"isomer": "CS[C@@]12O[C@@H](Cc3nnc(C(F)F)s3)C[C@@H]1N[C@@H]2[C@@H](O)C(=O)O", "relative_enthalpy_ev": 0.000}
{"isomer": "CS[C@@]12O[C@@H](Cc3nnc(C(F)F)s3)C[C@@H]1N[C@H]2[C@H](O)C(=O)O", "relative_enthalpy_ev": 0.099}
{"isomer": "CS[C@@]12O[C@@H](Cc3nnc(C(F)F)s3)C[C@@H]1N[C@H]2[C@@H](O)C(=O)O", "relative_enthalpy_ev": 0.142}